Reaction thermochemistry (calculated, gas phase, 298.15 K, ±0.7 kcal/mol):

| reaction | type | ΔH (kcal/mol) | Gibbs energy of reaction (kcal/mol) |
| --- | --- | --- | --- |
| FC(F)C1(Cl)CC1 + chlorine, ClCl = FC(F)(Cl)C1(Cl)CC1 + hydrogen chloride, Cl | chlorination of a saturated carbon | -28.5 | -27.6 |
| FC(F)C1(Cl)CC1 + water, O = OC1(C(F)F)CC1 + hydrogen chloride, Cl | exchange of chlorine for hydroxyl | 1.7 | 2.3 |
| FC(F)C1(Cl)CSCOC1N=Cc1csnn1 + chlorine, ClCl = FC(F)C1(Cl)CSCOC1N=Cc1nnsc1Cl + hydrogen chloride, Cl | chlorination of the aromatic ring | -19.6 | -18.8 |
| FC(F)C1(Cl)CSCOC1N=Cc1csnn1 = FC(F)C1=CSCOC1N=Cc1csnn1 + hydrogen chloride, Cl | loss of hydrogen chloride | 12.3 | 0.7 |